Relaxed molecules, calculated positions (Å). Atoms in the order of the SMILES, hydrogens last

atom x y z
C1 -1.969 0.161 -5.796
C2 -1.041 0.357 -4.688
C3 -0.272 0.521 -3.768
C4 0.659 0.725 -2.711
C5 0.372 0.563 -1.402
C6 -0.938 0.211 -0.899
C7 -1.250 -0.074 0.382
C8 -0.336 -0.206 1.522
C9 0.938 -0.776 1.420
C10 1.767 -0.887 2.525
C11 1.350 -0.432 3.777
N12 2.163 -0.594 4.900
C13 0.070 0.113 3.897
C14 -0.756 0.212 2.789
H15 -1.459 -0.285 -6.648
H16 -2.395 1.111 -6.114
H17 -2.785 -0.498 -5.505
H18 1.657 1.029 -2.997
H19 1.161 0.746 -0.686
H20 -1.743 0.227 -1.625
H21 -2.300 -0.212 0.615
H22 1.271 -1.168 0.469
H23 2.742 -1.345 2.424
H24 1.969 0.050 5.649
H25 3.147 -0.636 4.698
H26 -0.279 0.451 4.864
H27 -1.745 0.637 2.904

Bonds of each atom but hydrogen, with their lengths:
C1: C2 1.459, H15 1.089, H16 1.089, H17 1.088
C2: C1 1.459, C3 1.210
C3: C2 1.210, C4 1.423
C4: C3 1.423, C5 1.350, H18 1.082
C5: C4 1.350, C6 1.447, H19 1.081
C6: C5 1.447, C7 1.349, H20 1.084
C7: C6 1.349, C8 1.467, H21 1.084
C8: C7 1.467, C9 1.399, C14 1.399
C9: C8 1.399, C10 1.386, H22 1.081
C10: C9 1.386, C11 1.396, H23 1.082
C11: C10 1.396, N12 1.396, C13 1.396
N12: C11 1.396, H24 1.007, H25 1.005
C13: C11 1.396, C14 1.386, H26 1.082
C14: C8 1.399, C13 1.386, H27 1.083

Double bonds: C4=C5, C6=C7
Triple bond: C2#C3
Aromatic bonds: C8:C9, C8:C14, C9:C10, C10:C11, C11:C13, C13:C14

C4=C5 Z: C3 and C6 on the same side
C6=C7 Z: C5 and C8 on the same side

SMILES: CC#C/C=C\C=C/c1ccc(N)cc1

atom x y z
C1 -1.072 -1.477 1.320
C2 -0.535 -0.885 0.420
C3 0.069 -0.193 -0.686
O4 1.493 0.055 -0.613
C5 0.637 1.151 -0.531
Cl6 0.549 1.986 0.997
H7 -1.534 -1.996 2.123
H8 -0.271 -0.488 -1.671
H9 0.664 1.845 -1.360

Bonds of each atom but hydrogen, with their lengths:
C1: C2 1.204, H7 1.062
C2: C1 1.204, C3 1.438
C3: C2 1.438, O4 1.447, C5 1.467, H8 1.083
O4: C3 1.447, C5 1.393
C5: C3 1.467, O4 1.393, Cl6 1.743, H9 1.081
Cl6: C5 1.743

Triple bond: C1#C2

SMILES: C#C[C@@H]1O[C@@H]1Cl